**Electron affinities of radicals, calculated (gas phase, 298.15 K, machine-learned potential, ±2 kJ/mol)**

radical	anion	electron affinity (kJ/mol)
CC(=O)C(N)C(=O)N[CH]C=O	CC(=O)C(N)C(=O)N[CH-]C=O	192
CC(=O)[C](N)C(=O)NCC=O	CC(=O)[C-](N)C(=O)NCC=O	210
CC(=O)C([NH])C(=O)NCC=O	CC(=O)C([NH-])C(=O)NCC=O	212
[CH2]C(=O)C(N)C(=O)NCC=O	[CH2-]C(=O)C(N)C(=O)NCC=O	237
CC(=O)C(N)C(=O)[N]CC=O	CC(=O)C(N)C(=O)[N-]CC=O	348